**Pyramid cut from magnesium oxide, Mg13O13, heated, 1.5 ps at each temperature, calculated**

| temperature (K) | bonds left from before heating | pieces | outcome |
| --- | --- | --- | --- |
| 300 | 94% | 1 | bends but holds |
| 700 | 91% | 1 | bends but holds |
| 1100 | 80% | 1 | rearranges |
| 1600 | 74% | 1 | rearranges |
| 2200 | 74% | 1 | rearranges |


**Windmill cut from calcium oxide, Ca17O17**

Root-mean-square spreads of the atoms along three axes (Å): as cut 4.8 × 3.2 × 1.0, relaxed 5.0 × 1.6 × 1.1

Energy released: 34.6 eV, ±2%